Computed forces (±0.009 eV/Å), one bond to hydrogen stretched or pressed. Atoms in the order of the SMILES, hydrogens last

molecule	bond	relaxed length (Å)	length (Å)	force on H, away from its neighbour (eV/Å)	energy above the relaxed shape (eV)
COP(=O)(OC)c1ccc(Br)cc1	C1–H16	1.08	1.30	-3.98	0.53
C=C/C=C\S(C)(=O)=O	C6–H15	1.09	1.42	-4.63	1.02
N#C[C@@H]1N[C@H]1c1cccs1	C8–H15	1.08	1.19	-2.83	0.17
C#CC/C=C\S[C@@H](C=C)C1CCC1	C5–H18	1.07	1.30	-4.08	0.54